Tautomeric equilibria (computed, isolated molecules, 298.15 K, from a machine-learned potential, ±1.7 kJ/mol):

| tautomer A | tautomer B | ΔH (A to B) (kJ/mol) | ΔG (A to B) (kJ/mol) |
| --- | --- | --- | --- |
| C=C(O)N1C=CNC=C1 | CC(=O)N1C=CNC=C1 | -105.8 | -105.1 |
| N=C(O)N1C=CNC=C1 | NC(=O)N1C=CNC=C1 | -65.7 | -65.0 |
| C#CC1=CC1C=C(O)O | C#CC1=CC1CC(=O)O | -98.5 | -98.2 |
| CC#CC1C=C1C(=N)O | CC#CC1C=C1C(N)=O | -46.6 | -48.0 |